## Tautomers (calculated, isolated molecules, 298.15 K, machine-learned potential, ±0.5 kcal/mol)

tautomer A	tautomer B	ΔH (A to B) (kcal/mol)	ΔG (A to B) (kcal/mol)
CC(=O)Oc1ccc(Br)s1	C=C(O)Oc1ccc(Br)s1	26.1	26.4
CC(=O)Oc1ccc(C(=O)O)s1	C=C(O)Oc1ccc(C(=O)O)s1	25.8	26.1
CC(=O)Oc1ccc(CN)s1	C=C(O)Oc1ccc(CN)s1	26.2	26.3
CC(=O)Oc1ccc(CO)s1	C=C(O)Oc1ccc(CO)s1	26.0	26.3
CC(=O)Oc1ccc(O)s1	C=C(O)Oc1ccc(O)s1	26.2	26.6
CC(=O)Oc1ccc(O)s1	CC(=O)OC1=CCC(=O)S1	-7.6	-7.6
CC(=O)Oc1ccc(O)s1	C=C(O)OC1=CCC(=O)S1	16.6	17.0
CC(=O)Oc1ccc(S)s1	C=C(O)Oc1ccc(S)s1	25.9	26.3
CC(=O)Oc1ccc(S)s1	CC(=O)OC1=CCC(=S)S1	7.7	8.0
CC(=O)Oc1ccc(S)s1	C=C(O)OC1=CCC(=S)S1	32.1	32.6
CC(=O)c1ccc(C(C)(C)C)s1	C=C(O)c1ccc(C(C)(C)C)s1	13.4	13.9